**Calculated conformers of CS[C@@H]1CCC[C@H](C(F)(F)F)C1 (isolated molecules, atoms numbered as in the SMILES, hydrogens last, from a machine-learned potential, ±0.4 kJ/mol)**

conformer  shape                                                                         ΔE (kJ/mol)
1          C1-S2-C3-C4 -168°; C6-C7-C8-F9 58°; S2 on C3 equatorial; C8 on C7 equatorial  0.00
2          C1-S2-C3-C4 -70°; C6-C7-C8-F9 178°; S2 on C3 equatorial; C8 on C7 equatorial  0.93
3          C1-S2-C3-C4 63°; C6-C7-C8-F9 178°; S2 on C3 equatorial; C8 on C7 equatorial   2.32
4          C1-S2-C3-C4 -73°; C6-C7-C8-F9 55°                                             22.61
5          C1-S2-C3-C4 -165°; C6-C7-C8-F9 -178°                                          23.30